**Geometry and vibrations, computed (gas phase, Å, at the energy minimum)**

CO/C(Cc1ccco1)=N/Cc1ccco1, C12H13NO3

29
CO/C(Cc1ccco1)=N/Cc1ccco1 C12H13NO3
C 3.657 0.401 -1.148
O 2.921 -0.726 -0.676
C 1.930 -0.448 0.191
C 1.203 -1.717 0.584
C -0.198 -1.747 0.086
C -1.404 -1.818 0.701
C -2.389 -1.770 -0.337
C -1.701 -1.672 -1.499
O -0.361 -1.660 -1.263
N 1.710 0.744 0.559
C 0.623 1.001 1.482
C -0.596 1.444 0.746
C -0.865 1.691 -0.558
C -2.244 2.083 -0.613
C -2.698 2.040 0.661
O -1.704 1.652 1.509
H 4.390 -0.003 -1.837
H 2.996 1.102 -1.651
H 4.142 0.914 -0.321
H 1.769 -2.558 0.186
H 1.182 -1.810 1.669
H -1.572 -1.879 1.762
H -3.458 -1.796 -0.229
H -1.996 -1.605 -2.529
H 0.359 0.140 2.105
H 0.938 1.798 2.158
H -0.168 1.601 -1.372
H -2.815 2.355 -1.482
H -3.649 2.246 1.115

Vibrational wavenumbers, cm⁻¹: 37, 42, 57, 65, 71, 87, 177, 200, 208, 234, 257, 292, 320, 352, 416, 486, 573, 607, 608, 627, 640, 687, 723, 736, 743, 785, 810, 815, 859, 872, 874, 898, 900, 917, 952, 957, 1022, 1031, 1035, 1058, 1100, 1105, 1118, 1166, 1174, 1185, 1192, 1227, 1230, 1243, 1250, 1257, 1282, 1302, 1366, 1376, 1424, 1431, 1470, 1481, 1490, 1507, 1513, 1549, 1554, 1644, 1646, 1730, 3010, 3058, 3062, 3071, 3123, 3137, 3171, 3255, 3258, 3268, 3274, 3292, 3293
Zero-point energy: 146.3 kcal/mol
Entropy at 298.15 K (vibrations below 60 cm^-1 counted as 60): 508.2 J/(mol K)
Rotational constants (GHz): 0.750, 0.486, 0.369

CO/C(Cc1ccco1)=N\Cc1ccncc1, C13H14N2O2

31
CO/C(Cc1ccco1)=N\Cc1ccncc1 C13H14N2O2
C -0.230 -2.355 1.596
O -0.767 -1.044 1.442
C -1.475 -0.739 0.324
C -1.508 -1.720 -0.813
C -0.200 -1.704 -1.528
C 0.788 -0.779 -1.631
C 1.794 -1.363 -2.469
C 1.338 -2.592 -2.805
O 0.121 -2.823 -2.236
N -2.036 0.391 0.190
C -1.833 1.371 1.258
C -0.513 2.061 1.030
C 0.597 1.805 1.827
C 1.808 2.418 1.520
N 1.981 3.248 0.490
C 0.907 3.493 -0.268
C -0.343 2.932 -0.043
H 0.325 -2.332 2.527
H 0.443 -2.605 0.778
H -1.024 -3.097 1.670
H -1.716 -2.734 -0.472
H -2.317 -1.412 -1.473
H 0.795 0.194 -1.169
H 2.726 -0.922 -2.775
H 1.731 -3.388 -3.409
H -1.846 0.915 2.249
H -2.644 2.094 1.194
H 0.525 1.129 2.667
H 2.683 2.227 2.128
H 1.057 4.171 -1.098
H -1.170 3.159 -0.702

Vibrational wavenumbers, cm⁻¹: 21, 25, 33, 51, 63, 98, 117, 183, 208, 211, 235, 310, 333, 351, 377, 387, 459, 513, 566, 610, 632, 651, 666, 678, 747, 756, 771, 808, 821, 832, 862, 883, 888, 900, 940, 958, 979, 1001, 1002, 1009, 1030, 1061, 1091, 1101, 1104, 1123, 1155, 1172, 1178, 1215, 1233, 1234, 1244, 1248, 1264, 1284, 1301, 1348, 1364, 1371, 1430, 1445, 1481, 1484, 1512, 1513, 1516, 1530, 1546, 1611, 1637, 1647, 1728, 3043, 3050, 3071, 3105, 3120, 3124, 3160, 3168, 3172, 3195, 3199, 3246, 3266, 3294
Zero-point energy: 157.8 kcal/mol
Entropy at 298.15 K (vibrations below 60 cm^-1 counted as 60): 524.0 J/(mol K)
Rotational constants (GHz): 0.697, 0.346, 0.284

CO/C(Cc1cccs1)=N/CCC(=O)O, C10H13NO3S

28
CO/C(Cc1cccs1)=N/CCC(=O)O C10H13NO3S
C -2.305 -1.933 1.549
O -1.992 -1.429 0.252
C -0.967 -0.554 0.197
C -0.705 -0.153 -1.235
C 0.465 -0.880 -1.828
C 1.578 -0.338 -2.406
C 2.497 -1.317 -2.875
C 2.064 -2.588 -2.639
S 0.541 -2.601 -1.853
N -0.363 -0.204 1.254
C 0.753 0.716 1.175
C 0.455 1.943 2.019
C -0.608 2.805 1.396
O -0.901 2.822 0.227
O -1.201 3.609 2.299
H -3.129 -2.623 1.399
H -2.596 -1.122 2.213
H -1.444 -2.443 1.976
H -0.520 0.918 -1.280
H -1.612 -0.361 -1.801
H 1.728 0.729 -2.492
H 3.432 -1.088 -3.362
H 2.554 -3.516 -2.883
H 1.628 0.215 1.590
H 1.003 1.025 0.159
H 0.138 1.658 3.020
H 1.346 2.566 2.122
H -1.838 4.144 1.808

Vibrational wavenumbers, cm⁻¹: 17, 35, 37, 43, 64, 80, 149, 176, 189, 218, 239, 260, 299, 369, 389, 459, 491, 526, 531, 538, 576, 614, 628, 668, 686, 707, 734, 773, 819, 831, 854, 871, 911, 918, 961, 1005, 1054, 1064, 1089, 1097, 1116, 1165, 1176, 1185, 1211, 1226, 1241, 1267, 1276, 1306, 1325, 1358, 1397, 1399, 1426, 1462, 1476, 1482, 1484, 1490, 1508, 1517, 1580, 1735, 1809, 3047, 3056, 3057, 3073, 3091, 3122, 3130, 3134, 3167, 3204, 3223, 3254, 3768
Zero-point energy: 140.0 kcal/mol
Entropy at 298.15 K (vibrations below 60 cm^-1 counted as 60): 524.1 J/(mol K)
Rotational constants (GHz): 0.877, 0.316, 0.261

CO/C(Cc1cccs1)=N\CCC(=O)O, C10H13NO3S

28
CO/C(Cc1cccs1)=N\CCC(=O)O C10H13NO3S
C -1.004 2.472 -1.143
O -1.172 1.479 -0.130
C -0.086 0.900 0.419
C 1.281 1.179 -0.139
C 1.485 0.458 -1.444
C 1.045 -0.790 -1.789
C 1.443 -1.170 -3.101
C 2.176 -0.203 -3.726
S 2.386 1.170 -2.723
N -0.223 0.075 1.375
C -1.575 -0.226 1.839
C -1.508 -1.104 3.083
C -0.832 -2.448 2.873
O -1.289 -3.484 3.274
O 0.343 -2.408 2.225
H -0.501 3.351 -0.744
H -0.453 2.076 -1.993
H -2.008 2.741 -1.450
H 1.432 2.251 -0.274
H 1.999 0.837 0.604
H 0.466 -1.414 -1.124
H 1.198 -2.116 -3.556
H 2.604 -0.223 -4.713
H -2.131 -0.730 1.045
H -2.115 0.694 2.068
H -2.506 -1.304 3.463
H -0.950 -0.574 3.858
H 0.493 -1.489 1.920

Vibrational wavenumbers, cm⁻¹: 11, 34, 47, 59, 84, 104, 115, 157, 204, 210, 234, 247, 290, 346, 360, 456, 477, 484, 555, 575, 584, 631, 672, 711, 718, 758, 790, 818, 839, 854, 858, 868, 890, 924, 962, 989, 1055, 1067, 1092, 1099, 1126, 1148, 1179, 1189, 1206, 1225, 1253, 1274, 1298, 1314, 1360, 1369, 1389, 1399, 1470, 1473, 1477, 1483, 1487, 1491, 1514, 1516, 1578, 1731, 1832, 3030, 3048, 3053, 3067, 3080, 3117, 3132, 3136, 3170, 3206, 3226, 3257, 3428
Zero-point energy: 140.0 kcal/mol
Entropy at 298.15 K (vibrations below 60 cm^-1 counted as 60): 523.6 J/(mol K)
Rotational constants (GHz): 0.939, 0.273, 0.230

CO/C(Cc1cccs1)=N/CCCl, C9H12ClNOS

25
CO/C(Cc1cccs1)=N/CCCl C9H12ClNOS
C 3.287 -1.176 0.541
O 1.973 -1.717 0.403
C 1.126 -0.997 -0.358
C -0.248 -1.631 -0.347
C -1.206 -0.847 0.500
C -2.340 -0.194 0.103
C -2.969 0.522 1.159
C -2.296 0.400 2.340
S -0.903 -0.585 2.175
N 1.512 0.065 -0.931
C 0.554 0.850 -1.683
C 0.172 2.062 -0.853
Cl -0.999 3.072 -1.748
H 3.816 -1.867 1.188
H 3.771 -1.104 -0.430
H 3.242 -0.184 0.984
H -0.142 -2.650 0.020
H -0.644 -1.679 -1.360
H -2.700 -0.209 -0.916
H -3.871 1.102 1.045
H -2.545 0.827 3.296
H -0.354 0.309 -1.958
H 1.030 1.188 -2.603
H -0.308 1.766 0.076
H 1.040 2.678 -0.640

Vibrational wavenumbers, cm⁻¹: 24, 44, 56, 81, 91, 142, 175, 207, 215, 229, 290, 301, 373, 418, 466, 502, 538, 575, 621, 686, 712, 736, 767, 786, 790, 835, 859, 873, 915, 929, 1049, 1062, 1067, 1076, 1097, 1108, 1158, 1185, 1208, 1210, 1228, 1269, 1280, 1299, 1313, 1360, 1382, 1397, 1475, 1482, 1485, 1490, 1491, 1507, 1522, 1580, 1726, 3040, 3059, 3072, 3093, 3097, 3124, 3139, 3164, 3172, 3206, 3226, 3256
Zero-point energy: 124.9 kcal/mol
Entropy at 298.15 K (vibrations below 60 cm^-1 counted as 60): 490.5 J/(mol K)
Rotational constants (GHz): 0.651, 0.546, 0.343

CO/C(Cc1cccs1)=N/CF, C8H10FNOS

22
CO/C(Cc1cccs1)=N/CF C8H10FNOS
C -0.340 -3.391 0.342
O -1.056 -2.157 0.397
C -0.338 -1.078 0.755
C -1.195 0.165 0.682
C -0.761 1.047 -0.451
C -0.173 2.279 -0.383
C 0.127 2.823 -1.663
C -0.234 1.987 -2.680
S -0.942 0.544 -2.089
N 0.890 -1.201 1.047
C 1.707 -0.081 1.363
F 1.086 0.872 2.176
H -1.071 -4.134 0.046
H 0.466 -3.328 -0.386
H 0.084 -3.627 1.315
H -1.111 0.722 1.609
H -2.229 -0.151 0.553
H 0.041 2.768 0.556
H 0.587 3.786 -1.820
H -0.128 2.144 -3.740
H 2.574 -0.424 1.919
H 2.016 0.435 0.452

Vibrational wavenumbers, cm⁻¹: 18, 50, 73, 84, 170, 176, 192, 240, 248, 284, 326, 393, 484, 526, 574, 578, 653, 710, 715, 739, 771, 826, 860, 872, 916, 928, 999, 1052, 1064, 1097, 1112, 1128, 1164, 1185, 1215, 1233, 1271, 1292, 1310, 1370, 1397, 1427, 1476, 1482, 1482, 1491, 1508, 1522, 1580, 1737, 3057, 3060, 3087, 3130, 3140, 3158, 3173, 3214, 3227, 3254
Zero-point energy: 107.9 kcal/mol
Entropy at 298.15 K (vibrations below 60 cm^-1 counted as 60): 456.9 J/(mol K)
Rotational constants (GHz): 1.177, 0.643, 0.473